**Vibrations, calculated (gas phase, harmonic)**

c1cnc2nnccc2c1, C7H5N3:

Vibrational wavenumbers, cm⁻¹: 161, 176, 380, 401, 477, 482, 528, 547, 626, 672, 784, 785, 834, 852, 865, 966, 973, 989, 1006, 1025, 1058, 1108, 1161, 1199, 1266, 1290, 1329, 1413, 1447, 1449, 1523, 1576, 1632, 1658, 3168, 3186, 3188, 3212, 3214
Zero-point energy: 290.7 kJ/mol
Entropy at 298.15 K (vibrations below 60 cm^-1 counted as 60): 340.4 J/(mol K)
Rotational constants (GHz): 3.266, 1.323, 0.941

c1cnc2nnncc2n1, C5H3N5:

Vibrational wavenumbers, cm⁻¹: 142, 180, 386, 413, 445, 494, 540, 558, 624, 691, 789, 847, 850, 890, 906, 967, 992, 1008, 1043, 1160, 1230, 1288, 1324, 1357, 1380, 1446, 1468, 1590, 1610, 1620, 3176, 3186, 3190
Zero-point energy: 226.0 kJ/mol
Entropy at 298.15 K (vibrations below 60 cm^-1 counted as 60): 339.1 J/(mol K)
Rotational constants (GHz): 3.359, 1.361, 0.969